# Bonds broken and formed (calculated, gas phase, 298.15 K, bond dissociation enthalpies in kJ/mol, from a machine-learned potential, ±2 kJ/mol)

NCc1ccc(Br)nn1 + ClCl -> NCCl + Clc1ccc(Br)nn1; broken C-C in NCc1ccc(Br)nn1 398, Cl-Cl in ClCl 242; formed C-Cl in NCCl 343, C-Cl in Clc1ccc(Br)nn1 388; ΔH 640 - 731 = -91 kJ/mol

COC(=O)CNC(=O)COC(C)=O + O -> COC(=O)CNC(=O)O + COC(C)=O; broken C-C in COC(=O)CNC(=O)COC(C)=O 364, O-H in O 496; formed C-O in COC(=O)CNC(=O)O 458, C-H in COC(C)=O 416; ΔH 860 - 874 = -14 kJ/mol

CC(=O)OCOC(=O)C(N)C=O + CCl -> CC(=O)OCOC(=O)C(N)C(C)=O + Cl; broken C-H in CC(=O)OCOC(=O)C(N)C=O 379, C-Cl in CCl 350; formed C-C in CC(=O)OCOC(=O)C(N)C(C)=O 360, H-Cl in Cl 431; ΔH 729 - 791 = -62 kJ/mol